Computed electron affinities of radicals (gas phase, 298.15 K, machine-learned potential, ±0.02 eV)

radical: anion; electron affinity (eV)
NC(=O)[C]1C=CCC1: NC(=O)[C-]1C=CCC1; 1.218
[NH]C(=O)C1C=CCC1: [NH-]C(=O)C1C=CCC1; 2.879